# Geometry, calculated (gas phase, Å, at the energy minimum)

## COC[C@@]1(/C=N\O)Cc2n[nH]nc21, C7H10N4O2

Rotational constants (GHz): 1.111, 0.646, 0.480

23
C7H10N4O2
C -0.9029 3.0053 -0.7392
O -0.8609 1.5971 -0.7770
C 0.2335 1.0915 -0.0531
C 0.1919 -0.4225 -0.1503
C 0.2886 -0.8932 -1.5705
N 1.3362 -0.9009 -2.2983
O 2.4457 -0.3847 -1.6027
C 1.1920 -1.1380 0.8797
C -0.0612 -1.6453 1.5687
N -0.7347 -2.3015 2.5083
N -1.9945 -2.0696 2.0970
N -2.1856 -1.3281 0.9929
C -0.9215 -1.0660 0.6721
H -1.0284 3.3675 0.2855
H -1.7536 3.3185 -1.3365
H 0.0112 3.4375 -1.1566
H 0.1676 1.3854 1.0025
H 1.1772 1.4634 -0.4649
H -0.5973 -1.2659 -2.0664
H 3.1448 -0.4655 -2.2549
H 1.8095 -0.4424 1.4448
H 1.8178 -1.8952 0.4175
H -2.7756 -2.4475 2.6014

## N#C[C@@H](Cc1ccc(N)cc1)c1ccncc1, C14H13N3

Rotational constants (GHz): 0.680, 0.373, 0.295

30
C14H13N3
N 2.5427 -1.1701 2.3056
C 1.6326 -0.4582 2.2599
C 0.4973 0.4650 2.1790
C 0.7833 1.5742 1.1286
C 0.8811 1.0568 -0.2775
C 2.0792 0.5462 -0.7762
C 2.1584 0.0255 -2.0599
C 1.0331 0.0011 -2.8859
N 1.1236 -0.4643 -4.1983
C -0.1685 0.5155 -2.3953
C -0.2375 1.0314 -1.1095
C -0.7940 -0.2568 1.8744
C -0.8365 -1.4390 1.1471
C -2.0753 -1.9907 0.8395
N -3.2423 -1.4532 1.2000
C -3.1886 -0.3186 1.9025
C -2.0040 0.3112 2.2601
H 0.4078 0.9438 3.1562
H -0.0295 2.2971 1.2040
H 1.7049 2.0811 1.4165
H 2.9635 0.5470 -0.1522
H 3.1001 -0.3600 -2.4287
H 1.8717 -1.1185 -4.3557
H 0.2559 -0.8001 -4.5808
H -1.0486 0.5143 -3.0253
H -1.1819 1.4178 -0.7463
H 0.0730 -1.9236 0.8196
H -2.1313 -2.9103 0.2718
H -4.1405 0.1053 2.1953
H -2.0297 1.2300 2.8317

## CS(=O)(=O)C[C@@H](O)Oc1ccccc1, C9H12O4S

Rotational constants (GHz): 1.667, 0.309, 0.281

26
C9H12O4S
C -0.4459 -2.1913 -2.2498
S 0.0813 -0.7619 -3.1335
O -1.0440 0.1338 -3.2415
O 0.7531 -1.1964 -4.3200
C 1.3002 0.0369 -2.1073
C 0.7494 0.8220 -0.9224
O -0.1012 1.8468 -1.2934
O 0.1398 -0.1319 -0.0718
C -0.1035 0.2398 1.2292
C -0.0457 1.5515 1.6875
C -0.2946 1.8050 3.0352
C -0.6086 0.7757 3.9113
C -0.6768 -0.5303 3.4335
C -0.4234 -0.8010 2.0975
H -0.9013 -1.8831 -1.3154
H 0.4100 -2.8400 -2.0859
H -1.1670 -2.6751 -2.9052
H 1.7980 0.7181 -2.7970
H 2.0081 -0.7240 -1.7843
H 1.5816 1.2861 -0.3889
H -0.7219 1.4944 -1.9492
H 0.1533 2.3668 1.0101
H -0.2524 2.8244 3.3916
H -0.8043 0.9860 4.9525
H -0.9223 -1.3419 4.1035
H -0.4620 -1.8104 1.7133